Reaction energies, computed (gas phase, 298.15 K, ±0.5 to 1 kcal/mol):

reaction: heat of reaction (kcal/mol); Gibbs energy of reaction (kcal/mol)
CN(C)CO[SiH3] + ClCl = CN(CCl)CO[SiH3] + Cl: -31.3; -31.7
CN(C)CO[SiH3] + ClCl = CN(C)C(Cl)O[SiH3] + Cl: -36.2; -36.1
Nc1oc(C(=O)O)cc1CO = Nc1occc1CO + O=C=O: -2.6; -13.4
Nc1oc(C(=O)O)cc1CO + ClCl = Nc1oc(C(=O)O)cc1C(O)Cl + Cl: -32.2; -31.3
Nc1oc(C(=O)O)cc1CO + O[N+](=O)[O-] = Nc1oc(C(=O)O)c([N+](=O)[O-])c1CO + O: -21.2; -19.8
Nc1oc(C(=O)O)cc1CO + ClCl = Nc1oc(C(=O)O)c(Cl)c1CO + Cl: -25.1; -24.7
Brc1ccc(Cc2ccccc2)nn1 + C = Cc1ccc(Br)nn1 + Cc1ccccc1: 2.8; -1.0
Brc1ccc(Cc2ccccc2)nn1 + O[N+](=O)[O-] = O=[N+]([O-])c1ccccc1Cc1ccc(Br)nn1 + O: -28.7; -26.8
Brc1ccc(Cc2ccccc2)nn1 + ClCl = ClC(c1ccccc1)c1ccc(Br)nn1 + Cl: -27.2; -26.4
Brc1ccc(Cc2ccccc2)nn1 + ClCl = Clc1ccc(Cc2ccc(Br)nn2)cc1 + Cl: -29.2; -28.5
O=[N+]([O-])c1ccc(-c2ccnc(O)c2)cc1 + ClCl = O=[N+]([O-])c1ccc(-c2cc(O)nc(Cl)c2)cc1 + Cl: -30.0; -29.4
O=[N+]([O-])c1ccc(-c2ccnc(O)c2)cc1 + O[N+](=O)[O-] = O=[N+]([O-])c1ccc(-c2ccnc(O)c2)c([N+](=O)[O-])c1 + O: -22.3; -20.9
O=[N+]([O-])c1ccc(-c2ccnc(O)c2)cc1 + 3 [H][H] = Nc1ccc(-c2ccnc(O)c2)cc1 + 2 O: -110.3; -107.3
O=[N+]([O-])c1ccc(-c2ccnc(O)c2)cc1 + O[N+](=O)[O-] = O=[N+]([O-])c1ccc(-c2cc(O)ncc2[N+](=O)[O-])cc1 + O: -23.9; -22.4
CC(=O)OCC(=O)NCc1ccccc1 + ClCl = CC(=O)OC(Cl)C(=O)NCc1ccccc1 + Cl: -26.2; -25.3
CC(=O)OCC(=O)NCc1ccccc1 + O[N+](=O)[O-] = CC(=O)OCC(=O)NCc1ccccc1[N+](=O)[O-] + O: -30.4; -28.6
CC(=O)OCC(=O)NCc1ccccc1 + ClCl = CC(=O)OCC(=O)NCc1ccc(Cl)cc1 + Cl: -29.4; -28.8
CC(=O)OCC(=O)NCc1ccccc1 + ClCl = CC(=O)OCC(=O)NCc1ccccc1Cl + Cl: -30.4; -29.1
NCCC#CCC(=O)O + ClCl = NCCC#CC(Cl)C(=O)O + Cl: -22.4; -21.7
NCCC#CCC(=O)O + CO = COC(=O)CC#CCCN + O: -4.4; -3.9
NCCC#CCC(=O)O + C = C#CCCN + CCC(=O)O: 4.8; 1.9
NCCC#CCC(=O)O + ClCl = NCC(Cl)C#CCC(=O)O + Cl: -27.6; -26.9
C=CNc1ncc2c[nH]c(B(O)O)c2n1 + Br = CC(Br)Nc1ncc2c[nH]c(B(O)O)c2n1: -17.9; -6.5
C=CNc1ncc2c[nH]c(B(O)O)c2n1 + BrBr = OB(O)c1[nH]cc2cnc(NC(Br)CBr)nc12: -26.9; -14.7
C=CNc1ncc2c[nH]c(B(O)O)c2n1 + O = CC(O)Nc1ncc2c[nH]c(B(O)O)c2n1: -13.4; -1.8
C=CNc1ncc2c[nH]c(B(O)O)c2n1 + C=CC=C = OB(O)c1[nH]cc2cnc(NC3CC=CCC3)nc12: -37.5; -22.2
C=Cc1cccc(CCBr)c1 + O = CC(O)c1cccc(CCBr)c1: -9.8; 1.6
C=Cc1cccc(CCBr)c1 + O = OCCc1cccc(CCBr)c1: -7.5; 3.9
C=Cc1cccc(CCBr)c1 + O[N+](=O)[O-] = C=Cc1cc(CCBr)ccc1[N+](=O)[O-] + O: -26.6; -24.6
C=Cc1cccc(CCBr)c1 + Cl = CC(Cl)c1cccc(CCBr)c1: -14.2; -3.2
CC(=O)NCC=Cc1cccc(N(C)C)c1 + C=CC=C = CC(=O)NCC1CC=CCC1c1cccc(N(C)C)c1: -40.7; -26.0
CC(=O)NCC=Cc1cccc(N(C)C)c1 + ClCl = CC(=O)NC(Cl)C=Cc1cccc(N(C)C)c1 + Cl: -30.3; -30.9
CC(=O)NCC=Cc1cccc(N(C)C)c1 + O = CC(=O)NCCC(O)c1cccc(N(C)C)c1: -9.6; 1.2
CC(=O)NCC=Cc1cccc(N(C)C)c1 + C = C=Cc1cccc(N(C)C)c1 + CCNC(C)=O: 5.2; 0.8
O=C(O)CC1C=CCC1 + Cl = O=C(O)CC1CCC(Cl)C1: -14.8; -3.6
O=C(O)CC1C=CCC1 + O = O=C(O)CC1CCC(O)C1: -9.1; 2.5
O=C(O)CC1C=CCC1 + Br = O=C(O)CC1CCCC1Br: -17.4; -6.3
O=C(O)CC1C=CCC1 + [H][H] = O=C(O)CC1CCCC1: -26.7; -18.3
CP(C)(=O)CCl + ClCl = CP(=O)(CCl)CCl + Cl: -22.5; -21.9
CP(C)(=O)CCl + ClCl = CP(C)(=O)C(Cl)Cl + Cl: -23.7; -23.1
CP(C)(=O)CCl + O = CP(C)(=O)CO + Cl: 6.3; 6.8
CN=C(Br)COC(F)(F)F + ClCl = FC(F)(F)OCC(Br)=NCCl + Cl: -25.6; -24.3
CN=C(Br)COC(F)(F)F + ClCl = CN=C(Br)C(Cl)OC(F)(F)F + Cl: -26.0; -25.2
CN=C(Br)COC(F)(F)F + C = CN=C(C)Br + COC(F)(F)F: -0.5; -3.3
CN=C(Br)COC(F)(F)F + C = CCOC(F)(F)F + CN=CBr: 3.0; 0.4